**Computed isomers of C8H12F3N (isolated molecules, 298.15 K, ±0.2 kcal/mol)**

| isomer | enthalpy above the lowest of these (kcal/mol) |
| --- | --- |
| C=C[C@@H](N)C[C@@H](C=C)C(F)(F)F | 0.7 |
| C=C[C@@H](N)C[C@H](C=C)C(F)(F)F | 0.0 |